## Vibrations of CP(C)[C@H]1C[C@]2(C)OCCC[C@H]2[C@]1(NCc1ccccc1)C(=O)O, C19H28NO3P, computed (isolated molecules, harmonic)

Vibrational wavenumbers, cm⁻¹: 16, 25, 34, 41, 60, 76, 101, 105, 119, 134, 147, 177, 182, 199, 211, 226, 230, 255, 259, 278, 289, 296, 330, 342, 343, 358, 369, 376, 410, 453, 469, 476, 504, 521, 556, 570, 597, 600, 629, 654, 671, 688, 706, 712, 727, 750, 766, 800, 811, 823, 834, 860, 862, 872, 886, 898, 910, 914, 931, 940, 957, 969, 979, 990, 1000, 1007, 1013, 1014, 1020, 1031, 1046, 1050, 1060, 1100, 1108, 1125, 1134, 1157, 1170, 1174, 1178, 1198, 1216, 1229, 1231, 1243, 1245, 1256, 1286, 1298, 1312, 1316, 1316, 1329, 1336, 1338, 1343, 1358, 1362, 1366, 1378, 1389, 1407, 1408, 1436, 1464, 1467, 1478, 1479, 1484, 1488, 1490, 1498, 1505, 1512, 1522, 1529, 1531, 1535, 1634, 1656, 1798, 2969, 3013, 3023, 3026, 3027, 3032, 3037, 3046, 3050, 3065, 3084, 3096, 3105, 3108, 3110, 3113, 3114, 3123, 3125, 3138, 3159, 3170, 3173, 3186, 3196, 3207, 3466, 3762
Zero-point energy: 280.3 kcal/mol
Entropy at 298.15 K (vibrations below 60 cm^-1 counted as 60): 675.0 J/(mol K)
Rotational constants (GHz): 0.290, 0.169, 0.145